Tautomers, computed (gas phase, 298.15 K, ±0.5 kcal/mol)

tautomer A,tautomer B,ΔH (A to B) (kcal/mol),ΔG (A to B) (kcal/mol)
NCC(O)=C(O)OCS,NCC(O)C(=O)OCS,-24.0,-23.9
NC=C(O)C(O)OCS,NCC(O)C(=O)OCS,-21.6,-21.1
N=CC(O)C(O)OCS,NCC(O)C(=O)OCS,-20.0,-20.0
NCC(=O)C(O)OCS,NCC(O)C(=O)OCS,-14.2,-13.3
C=CC(OCC=COC(=C)O)SC,C=CC(OCC=COC(C)=O)SC,-24.3,-25.6
COC(O)=C1CCC(S(C)(=O)=O)C1,COC(=O)C1CCC(S(C)(=O)=O)C1,-27.7,-26.8
CC(O)=C1CC(Br)C(=O)O1,CC(=O)C1CC(Br)C(=O)O1,-8.5,-8.6
CC(=O)C1CC(Br)=C(O)O1,CC(=O)C1CC(Br)C(=O)O1,-23.0,-22.6
CC(O)=C1CC(Br)=C(O)O1,CC(=O)C1CC(Br)C(=O)O1,-31.0,-30.5
C=C(O)C1CC(Br)C(=O)O1,CC(=O)C1CC(Br)C(=O)O1,-10.9,-11.1
COP(=O)(O)OC=C(O)O,COP(=O)(O)OCC(=O)O,-23.3,-23.0
C=C(O)ON=COC(F)(F)F,CC(=O)ON=COC(F)(F)F,-23.1,-23.8
CC(=O)c1cccc(OCC(=N)O)c1,CC(=O)c1cccc(OCC(N)=O)c1,-11.9,-12.3
C=C(O)c1cccc(OCC(=N)O)c1,CC(=O)c1cccc(OCC(N)=O)c1,-24.5,-25.2
C=C(O)c1cccc(OC=C(N)O)c1,CC(=O)c1cccc(OCC(N)=O)c1,-36.3,-37.0
C=C(O)c1cccc(OCC(N)=O)c1,CC(=O)c1cccc(OCC(N)=O)c1,-12.3,-13.1
C=CC(=C(O)O)c1ccccc1,C=CC(C(=O)O)c1ccccc1,-16.0,-16.0